Conformers of COC(=O)[C@H]1Cc2oc3ccncc3c2CCC[C@H]1[N+](=O)[O-], computed (gas phase, atoms numbered as in the SMILES, hydrogens last, from a machine-learned potential, ±0.004 eV)

conformer,shape,energy above the lowest (eV)
1,C1-O2-C3-O4 -5°; O2-C3-C5-C6 143°; C18-C19-N20-O21 32°,0.000
2,C1-O2-C3-O4 -2°; O2-C3-C5-C6 78°; C18-C19-N20-O21 142°,0.013
3,C1-O2-C3-O4 -4°; O2-C3-C5-C6 -165°; C18-C19-N20-O21 102°,0.021
4,C1-O2-C3-O4 2°; O2-C3-C5-C6 18°; C18-C19-N20-O21 122°,0.073